Reaction enthalpies from bond strengths (calculated, gas phase, 298.15 K, bond dissociation enthalpies in kJ/mol, machine-learned potential, ±1.9 kJ/mol)

C#CCNC(N)=O + ammonia, N → hydrazine, NN + C#CCNC=O: ΔH 185.6 kJ/mol
  broken: N-C in C#CCNC(N)=O 405.7, N-H in ammonia, N 448.6
  formed: N-N in hydrazine, NN 273.5, C-H in C#CCNC=O 395.2